Isomers (computed, gas phase, 298.15 K):

C5H9FN2O (±0.8 kJ/mol)

isomer: enthalpy above the lowest of these (kJ/mol)
CC(=O)NC/C=N\CF: 27.3
CC(=O)NC/C=N/CF: 0.0

C9H10N6O4 (±3 kJ/mol)

NC(=O)[C@H]1COC[C@@H]1/N=C/c1cc([N+](=O)[O-])nnn1: 519.1
Cc1cc(NO)c(NNC(=O)O/C=N\O)nc1C#N: 375.6
NNc1c(N)nnn1C(=O)CC(=O)Oc1ccoc1: 271.7
CC(=O)N[C@H](N)OC(=O)c1cnn(C#N)c1C(N)=O: 0.0

C11H11FN8OS2 (±1.4 kJ/mol)

CCO/C(=N\c1nnns1)[C@H]1CC[C@H](C#Cn2nnnc2F)S1: 29.5
CCO/C(=N\c1nnns1)[C@H]1CC[C@@H](C#Cn2nnnc2F)S1: 27.1
CCO/C(=N/c1nnns1)[C@H]1CC[C@H](C#Cn2nnnc2F)S1: 6.5
CCO/C(=N/c1nnns1)[C@H]1CC[C@@H](C#Cn2nnnc2F)S1: 0.0

C13H10F3N3O4S (±4 kJ/mol)

NC(=O)O[C@H](Cc1ccc(F)cc1C(=O)Oc1nncs1)C(F)F: 40.9
NC(=O)c1cc(OC(=O)[C@H]2CO[C@H](C(F)(F)F)N2)c2nscc2c1: 0.0

C11H13N3O3 (±3 kJ/mol)

NCc1[nH]cc2ccc(CCO)c([N+](=O)[O-])c12: 460.2
CN(/C=C/C(N)=O)Cc1ccc([N+](=O)[O-])cc1: 433.7
O=C(O)[C@]1(/C=N/c2cccnn2)CC[C@H]1CO: 338.9
CC(=O)Nc1cc[nH]c1/C=C\C=N\OC(C)=O: 288.9
COC(=O)CC(=O)N[C@H]1Cc2ccncc2N1: 120.1
CC(=O)NCC(=O)Nc1cccc(C(N)=O)c1: 7.2
CC(=O)N[C@H](NC(=O)c1ccccc1)C(N)=O: 0.0

C7H12S (±1.5 kJ/mol)

CS[C@H]1C[C@@H]1C1CC1: 76.9
C#CC[C@H](C)CSC: 66.6
C=C[C@H]1CC[C@@H]1SC: 35.9
C=CCC(=S)C(C)C: 0.0

C13H20N2O3 (±3 kJ/mol)

COC(=O)[C@]1(NN)CC[C@H](C#CC2CCCC2)O1: 224.4
CO[C@H]1CCN[C@]1(Cc1cc(C)cc(O)c1)NO: 152.5
CCCc1ccc(NNC(=O)OC)c(CCO)c1: 0.0

C12H19ClN2O3 (±1.2 kJ/mol)

CO[C@H](O[C@@H]1Nc2conc2CC[C@H]1Cl)C(C)C: 6.5
CO[C@H](O[C@@H]1Nc2conc2CC[C@@H]1Cl)C(C)C: 4.5
CO[C@H](O[C@H]1Nc2conc2CC[C@@H]1Cl)C(C)C: 2.4
CO[C@H](O[C@H]1Nc2conc2CC[C@H]1Cl)C(C)C: 0.0